**Computed isomers of C14H21NO2S (isolated molecules, 298.15 K, ±1.2 kJ/mol)**

isomer	relative enthalpy (kJ/mol)
CC(C)(C)[C@H]1CCCC[C@H]1C(=O)Oc1cnsc1	2
CC(C)(C)[C@H]1CCCC[C@@H]1C(=O)Oc1cnsc1	0